Bond lengths and angles of COC(=O)C[C@@H](c1csnn1)[C@@H]1[C@@H](N)[C@H](OC)C[C@H]2CC[C@]21C, calculated (isolated molecules, atoms numbered as in the SMILES, hydrogens last):

{"bond": "C1-O2", "length_angstrom": 1.433}
{"bond": "O2-C3", "length_angstrom": 1.341}
{"bond": "C3=O4", "length_angstrom": 1.205}
{"bond": "C3-C5", "length_angstrom": 1.506}
{"bond": "C5-C6", "length_angstrom": 1.545}
{"bond": "C6-C7", "length_angstrom": 1.504}
{"bond": "C7:C8", "length_angstrom": 1.372}
{"bond": "C8:S9", "length_angstrom": 1.681}
{"bond": "S9:N10", "length_angstrom": 1.681}
{"bond": "N10:N11", "length_angstrom": 1.287}
{"bond": "C6-C12", "length_angstrom": 1.549}
{"bond": "C12-C13", "length_angstrom": 1.531}
{"bond": "C13-N14", "length_angstrom": 1.464}
{"bond": "C13-C15", "length_angstrom": 1.531}
{"bond": "C15-O16", "length_angstrom": 1.420}
{"bond": "O16-C17", "length_angstrom": 1.411}
{"bond": "C15-C18", "length_angstrom": 1.518}
{"bond": "C18-C19", "length_angstrom": 1.514}
{"bond": "C19-C20", "length_angstrom": 1.545}
{"bond": "C20-C21", "length_angstrom": 1.548}
{"bond": "C21-C22", "length_angstrom": 1.553}
{"bond": "C22-C23", "length_angstrom": 1.518}
{"bond": "N11:C7", "length_angstrom": 1.371}
{"bond": "C22-C12", "length_angstrom": 1.548}
{"bond": "C22-C19", "length_angstrom": 1.553}
{"bond": "C1-H24", "length_angstrom": 1.087}
{"bond": "C1-H25", "length_angstrom": 1.087}
{"bond": "C1-H26", "length_angstrom": 1.084}
{"bond": "C5-H27", "length_angstrom": 1.086}
{"bond": "C5-H28", "length_angstrom": 1.090}
{"bond": "C6-H29", "length_angstrom": 1.094}
{"bond": "C8-H30", "length_angstrom": 1.077}
{"bond": "C12-H31", "length_angstrom": 1.098}
{"bond": "C13-H32", "length_angstrom": 1.096}
{"bond": "N14-H33", "length_angstrom": 1.014}
{"bond": "N14-H34", "length_angstrom": 1.015}
{"bond": "C15-H35", "length_angstrom": 1.102}
{"bond": "C17-H36", "length_angstrom": 1.086}
{"bond": "C17-H37", "length_angstrom": 1.094}
{"bond": "C17-H38", "length_angstrom": 1.092}
{"bond": "C18-H39", "length_angstrom": 1.094}
{"bond": "C18-H40", "length_angstrom": 1.092}
{"bond": "C19-H41", "length_angstrom": 1.092}
{"bond": "C20-H42", "length_angstrom": 1.089}
{"bond": "C20-H43", "length_angstrom": 1.088}
{"bond": "C21-H44", "length_angstrom": 1.090}
{"bond": "C21-H45", "length_angstrom": 1.090}
{"bond": "C23-H46", "length_angstrom": 1.089}
{"bond": "C23-H47", "length_angstrom": 1.091}
{"bond": "C23-H48", "length_angstrom": 1.092}

{"angle": "C1-O2-C3", "value_degrees": 114.2}
{"angle": "O2-C3-O4", "value_degrees": 123.7}
{"angle": "O2-C3-C5", "value_degrees": 112.0}
{"angle": "O4-C3-C5", "value_degrees": 124.3}
{"angle": "C3-C5-C6", "value_degrees": 108.9}
{"angle": "C5-C6-C7", "value_degrees": 109.3}
{"angle": "C5-C6-C12", "value_degrees": 113.2}
{"angle": "C7-C6-C12", "value_degrees": 117.0}
{"angle": "C6-C7-C8", "value_degrees": 128.8}
{"angle": "C6-C7-N11", "value_degrees": 118.1}
{"angle": "C8-C7-N11", "value_degrees": 112.9}
{"angle": "C7-C8-S9", "value_degrees": 108.2}
{"angle": "C8-S9-N10", "value_degrees": 93.3}
{"angle": "S9-N10-N11", "value_degrees": 110.9}